Computed effects of one substituent (isolated molecules, 298.15 K, from a machine-learned potential, ±2 kJ/mol):

Bond dissociation enthalpy:

substituent                molecule                             product                                       bond dissociation enthalpy (kJ/mol)
dimethylphosphino          CP(C)C1CC=CC(=O)C1                   CP(C)C1[CH]C=CC(=O)C1 + [H]                   341
mercapto                   O=C1C=CCC(S)C1                       O=C1C=C[CH]C(S)C1 + [H]                       346
dimethylamino              CN(C)C1CC=CC(=O)C1                   CN(C)C1[CH]C=CC(=O)C1 + [H]                   347
H                          O=C1C=CCCC1                          O=C1C=C[CH]CC1 + [H]                          347
4-methoxyphenyl            COc1ccc(C2CC=CC(=O)C2)cc1            COc1ccc(C2[CH]C=CC(=O)C2)cc1 + [H]            347
4-methylphenyl             Cc1ccc(C2CC=CC(=O)C2)cc1             Cc1ccc(C2[CH]C=CC(=O)C2)cc1 + [H]             347
phenyl                     O=C1C=CCC(c2ccccc2)C1                O=C1C=C[CH]C(c2ccccc2)C1 + [H]                347
4-chlorophenyl             O=C1C=CCC(c2ccc(Cl)cc2)C1            O=C1C=C[CH]C(c2ccc(Cl)cc2)C1 + [H]            347
4-(trifluoromethyl)phenyl  O=C1C=CCC(c2ccc(C(F)(F)F)cc2)C1      O=C1C=C[CH]C(c2ccc(C(F)(F)F)cc2)C1 + [H]      347
4-nitrophenyl              O=C1C=CCC(c2ccc([N+](=O)[O-])cc2)C1  O=C1C=C[CH]C(c2ccc([N+](=O)[O-])cc2)C1 + [H]  348
carboxymethyl              O=C(O)CC1CC=CC(=O)C1                 O=C(O)CC1[CH]C=CC(=O)C1 + [H]                 350
methylthio                 CSC1CC=CC(=O)C1                      CSC1[CH]C=CC(=O)C1 + [H]                      350
methoxymethyl              COCC1CC=CC(=O)C1                     COCC1[CH]C=CC(=O)C1 + [H]                     350
difluoromethyl             O=C1C=CCC(C(F)F)C1                   O=C1C=C[CH]C(C(F)F)C1 + [H]                   351
carboxy                    O=C1C=CCC(C(=O)O)C1                  O=C1C=C[CH]C(C(=O)O)C1 + [H]                  351
trifluoromethyl            O=C1C=CCC(C(F)(F)F)C1                O=C1C=C[CH]C(C(F)(F)F)C1 + [H]                352
propynyl                   CC#CC1CC=CC(=O)C1                    CC#CC1[CH]C=CC(=O)C1 + [H]                    352
nitro                      O=C1C=CCC([N+](=O)[O-])C1            O=C1C=C[CH]C([N+](=O)[O-])C1 + [H]            353
hydroxy                    O=C1C=CCC(O)C1                       O=C1C=C[CH]C(O)C1 + [H]                       354
trifluoromethoxy           O=C1C=CCC(OC(F)(F)F)C1               O=C1C=C[CH]C(OC(F)(F)F)C1 + [H]               355

substituent      molecule                       product                        bond dissociation enthalpy (kJ/mol)
H                3-hydroxypyridine (Oc1cccnc1)  Oc1[c]nccc1 + [H]              444
isopropyl        CC(C)c1cncc(O)c1               CC(C)c1cn[c]c(O)c1 + [H]       444
aminomethyl      NCc1cncc(O)c1                  NCc1cn[c]c(O)c1 + [H]          444
benzyl           Oc1cncc(Cc2ccccc2)c1           Oc1[c]ncc(Cc2ccccc2)c1 + [H]   444
methyl           Cc1cncc(O)c1                   Cc1cn[c]c(O)c1 + [H]           444
cyclopropyl      Oc1cncc(C2CC2)c1               Oc1[c]ncc(C2CC2)c1 + [H]       445
methoxycarbonyl  COC(=O)c1cncc(O)c1             COC(=O)c1cn[c]c(O)c1 + [H]     445
carboxy          O=C(O)c1cncc(O)c1              O=C(O)c1cn[c]c(O)c1 + [H]      445
trifluoromethyl  Oc1cncc(C(F)(F)F)c1            Oc1[c]ncc(C(F)(F)F)c1 + [H]    445
methylsulfonyl   CS(=O)(=O)c1cncc(O)c1          CS(=O)(=O)c1cn[c]c(O)c1 + [H]  446
hydroxymethyl    OCc1cncc(O)c1                  OCc1cn[c]c(O)c1 + [H]          447
cyano            N#Cc1cncc(O)c1                 N#Cc1cn[c]c(O)c1 + [H]         447
methylthio       CSc1cncc(O)c1                  CSc1cn[c]c(O)c1 + [H]          447
bromo            Oc1cncc(Br)c1                  Oc1[c]ncc(Br)c1 + [H]          447
carbamoyl        NC(=O)c1cncc(O)c1              NC(=O)c1cn[c]c(O)c1 + [H]      447
mercapto         Oc1cncc(S)c1                   Oc1[c]ncc(S)c1 + [H]           447
methoxy          COc1cncc(O)c1                  COc1cn[c]c(O)c1 + [H]          448
dimethylamino    CN(C)c1cncc(O)c1               CN(C)c1cn[c]c(O)c1 + [H]       448
fluoro           Oc1cncc(F)c1                   Oc1[c]ncc(F)c1 + [H]           449
hydroxy          Oc1cncc(O)c1                   Oc1[c]ncc(O)c1 + [H]           449

Deprotonation enthalpy:

substituent      molecule             product                  deprotonation enthalpy (kJ/mol)
nitro            NCCCCCC[N+](=O)[O-]  NCCCCC[CH-][N+](=O)[O-]  1479
formyl           NCCCCCCC=O           NCCCCC[CH-]C=O           1514
acetyl           CC(=O)CCCCCCN        CC(=O)[CH-]CCCCCN        1518
methoxycarbonyl  COC(=O)CCCCCCN       COC(=O)[CH-]CCCCCN       1528
methylsulfonyl   CS(=O)(=O)CCCCCCN    CS(=O)(=O)[CH-]CCCCCN    1531
carboxy          NCCCCCCC(=O)O        NCCCCC[CH-]C(=O)O        1534
carbamoyl        NCCCCCCC(N)=O        NCCCCC[CH-]C(N)=O        1542
cyano            N#CCCCCCCN           N#C[CH-]CCCCCN           1565